## Isomers, calculated (gas phase, 298.15 K)

### C10H7FN4O (±0.7 kcal/mol)

| isomer | ΔH relative to the lowest isomer listed (kcal/mol) |
| --- | --- |
| O=C(Nc1cccnc1F)c1ccncn1 | 0.0 |
| O=C(Nc1ccccc1F)c1cncnn1 | 28.6 |

### C5H11NO3S (±0.2 kcal/mol)

| isomer | ΔH relative to the lowest isomer listed (kcal/mol) |
| --- | --- |
| CS(=O)(=O)[C@@H]1C[C@H](N)CO1 | 0.0 |
| CS(=O)(=O)[C@@H]1C[C@@H](N)CO1 | 0.2 |